Conformers (computed, isolated molecules, atoms numbered as in the SMILES, hydrogens last, ±0.4 kJ/mol)

CCO[C@H]1C[C@H](C)N([C@H](C)N)[C@@H]1O:

| conformer | shape | ΔE (kJ/mol) |
| --- | --- | --- |
| 1 | C1-C2-O3-C4 176°; C2-O3-C4-C5 78°; C6-N8-C9-C10 -171°; N8-C9-N11-H30 53°; N8-C12-O13-H33 2° | 0.0 |
| 2 | C1-C2-O3-C4 -178°; C2-O3-C4-C5 168°; C6-N8-C9-C10 -43°; N8-C9-N11-H30 -169°; N8-C12-O13-H33 59° | 0.3 |
| 3 | C1-C2-O3-C4 178°; C2-O3-C4-C5 167°; C6-N8-C9-C10 -46°; N8-C9-N11-H30 74°; N8-C12-O13-H33 52° | 0.4 |
| 4 | C1-C2-O3-C4 -172°; C2-O3-C4-C5 169°; C6-N8-C9-C10 -55°; N8-C9-N11-H30 -167°; N8-C12-O13-H33 59°; hydrogen bond O13-H···N11 2.02 Å | 1.1 |
| 5 | C1-C2-O3-C4 -177°; C2-O3-C4-C5 171°; C6-N8-C9-C10 58°; N8-C9-N11-H30 -64°; N8-C12-O13-H33 -40° | 5.9 |

CCO[C@H]1C[C@H](C)N([C@@H](C)N)[C@H]1O:

| conformer | shape | ΔE (kJ/mol) |
| --- | --- | --- |
| 1 | C1-C2-O3-C4 179°; C2-O3-C4-C5 168°; C6-N8-C9-C10 -67°; N8-C9-N11-H30 65°; N8-C12-O13-H33 133°; hydrogen bond N11-H···O13 2.19 Å; hydrogen bond O13-H···O3 2.05 Å | 0.0 |
| 2 | C1-C2-O3-C4 -177°; C2-O3-C4-C5 170°; C6-N8-C9-C10 -66°; N8-C9-N11-H30 46°; N8-C12-O13-H33 135°; hydrogen bond N11-H···O13 2.19 Å; hydrogen bond O13-H···O3 2.06 Å | 0.8 |
| 3 | C1-C2-O3-C4 174°; C2-O3-C4-C5 67°; C6-N8-C9-C10 -68°; N8-C9-N11-H30 -177°; N8-C12-O13-H33 154°; hydrogen bond N11-H···O13 2.17 Å; hydrogen bond O13-H···O3 2.10 Å | 1.2 |
| 4 | C1-C2-O3-C4 68°; C2-O3-C4-C5 146°; C6-N8-C9-C10 -67°; N8-C9-N11-H30 65°; N8-C12-O13-H33 142°; hydrogen bond N11-H···O13 2.18 Å; hydrogen bond O13-H···O3 2.05 Å | 5.6 |
| 5 | C1-C2-O3-C4 -179°; C2-O3-C4-C5 170°; C6-N8-C9-C10 76°; N8-C9-N11-H30 66°; N8-C12-O13-H33 131°; hydrogen bond O13-H···O3 2.04 Å | 5.9 |

CCO[C@H]1C[C@H](C)N([C@@H](C)N)[C@@H]1O:

| conformer | shape | ΔE (kJ/mol) |
| --- | --- | --- |
| 1 | C1-C2-O3-C4 -178°; C2-O3-C4-C5 83°; C6-N8-C9-C10 -67°; N8-C9-N11-H30 39°; N8-C12-O13-H33 26°; hydrogen bond N11-H···O3 2.23 Å | 0.0 |
| 2 | C1-C2-O3-C4 -85°; C2-O3-C4-C5 167°; C6-N8-C9-C10 77°; N8-C9-N11-H30 -172°; N8-C12-O13-H33 53° | 3.7 |
| 3 | C1-C2-O3-C4 -83°; C2-O3-C4-C5 167°; C6-N8-C9-C10 77°; N8-C9-N11-H30 70°; N8-C12-O13-H33 57° | 3.7 |
| 4 | C1-C2-O3-C4 176°; C2-O3-C4-C5 165°; C6-N8-C9-C10 -168°; N8-C9-N11-H30 63°; N8-C12-O13-H33 12° | 5.8 |
| 5 | C1-C2-O3-C4 177°; C2-O3-C4-C5 72°; C6-N8-C9-C10 60°; N8-C9-N11-H30 -62°; N8-C12-O13-H33 73° | 6.8 |

COC(=O)c1cnc2c(P(C)C)noc2c1:

| conformer | shape | ΔE (kJ/mol) |
| --- | --- | --- |
| 1 | C1-O2-C3-O4 0°; O2-C3-C5-C6 0°; C8-C9-P10-C11 60° | 0.0 |
| 2 | C1-O2-C3-O4 0°; O2-C3-C5-C6 -177°; C8-C9-P10-C11 -60° | 0.4 |
| 3 | C1-O2-C3-O4 0°; O2-C3-C5-C6 0°; C8-C9-P10-C11 -51° | 3.7 |
| 4 | C1-O2-C3-O4 0°; O2-C3-C5-C6 -180°; C8-C9-P10-C11 -50° | 3.8 |

C=C[C@H](C#N)N/C=C\[N+](=O)[O-]:

| conformer | shape | ΔE (kJ/mol) |
| --- | --- | --- |
| 1 | C1-C2-C3-C4 2°; C2-C3-N6-C7 59°; C3-N6-C7-C8 168°; C7-C8-N9-O10 0°; hydrogen bond N6-H···O10 1.94 Å | 0.0 |
| 2 | C1-C2-C3-C4 3°; C2-C3-N6-C7 -155°; C3-N6-C7-C8 -168°; C7-C8-N9-O10 -1°; hydrogen bond N6-H···O10 1.95 Å | 0.8 |
| 3 | C1-C2-C3-C4 128°; C2-C3-N6-C7 77°; C3-N6-C7-C8 -166°; C7-C8-N9-O10 180°; hydrogen bond N6-H···O11 1.92 Å | 2.2 |
| 4 | C1-C2-C3-C4 136°; C2-C3-N6-C7 -152°; C3-N6-C7-C8 -168°; C7-C8-N9-O10 -1°; hydrogen bond N6-H···O10 1.94 Å | 4.7 |
| 5 | C1-C2-C3-C4 114°; C2-C3-N6-C7 149°; C3-N6-C7-C8 170°; C7-C8-N9-O10 0°; hydrogen bond N6-H···O10 1.90 Å | 6.2 |

18
C=C[C@H](C#N)N/C=C\[N+](=O)[O-] conformer 1, 0.0 kJ/mol
C -2.920 -0.073 0.415
C -1.803 -0.760 0.635
C -0.549 -0.199 1.256
C -0.719 1.218 1.636
N -0.860 2.336 1.893
N 0.598 -0.384 0.386
C 0.621 0.136 -0.858
C 1.676 0.236 -1.696
N 2.985 -0.182 -1.338
O 3.169 -0.667 -0.210
O 3.873 -0.041 -2.167
H -3.778 -0.553 -0.031
H -3.006 0.972 0.678
H -1.725 -1.805 0.365
H -0.334 -0.756 2.169
H 1.499 -0.615 0.780
H -0.332 0.494 -1.228
H 1.604 0.643 -2.686

18
C=C[C@H](C#N)N/C=C\[N+](=O)[O-] conformer 2, 0.8 kJ/mol
C -1.108 -1.486 2.598
C -0.744 -0.339 2.035
C -1.043 0.053 0.612
C -1.864 -0.964 -0.079
N -2.495 -1.757 -0.634
N 0.194 0.310 -0.094
C 0.238 1.117 -1.173
C 1.250 1.277 -2.054
N 2.456 0.531 -1.984
O 2.593 -0.296 -1.069
O 3.306 0.744 -2.837
H -0.850 -1.699 3.624
H -1.670 -2.234 2.055
H -0.176 0.401 2.583
H -1.621 0.981 0.614
H 0.961 -0.343 0.003
H -0.641 1.730 -1.332
H 1.214 1.975 -2.869

18
C=C[C@H](C#N)N/C=C\[N+](=O)[O-] conformer 3, 2.2 kJ/mol
C -0.857 2.117 -0.159
C 0.198 1.936 -0.946
C 1.129 0.745 -0.844
C 1.273 0.116 -2.170
N 1.359 -0.361 -3.219
N 0.743 -0.239 0.139
C -0.244 -1.129 -0.078
C -0.868 -1.911 0.834
N -0.587 -1.845 2.222
O -1.211 -2.588 2.966
O 0.269 -1.037 2.621
H -1.476 2.995 -0.265
H -1.126 1.404 0.607
H 0.458 2.659 -1.710
H 2.123 1.104 -0.565
H 0.983 -0.085 1.109
H -0.550 -1.248 -1.110
H -1.615 -2.635 0.571

18
C=C[C@H](C#N)N/C=C\[N+](=O)[O-] conformer 4, 4.7 kJ/mol
C -1.845 -1.920 -0.412
C -1.474 -1.140 -1.421
C -0.580 0.068 -1.277
C 0.435 0.067 -2.357
N 1.230 0.074 -3.196
N 0.030 0.149 0.024
C 0.388 1.332 0.564
C 1.162 1.549 1.652
N 1.770 0.496 2.384
O 1.563 -0.675 2.028
O 2.473 0.800 3.338
H -2.495 -2.764 -0.590
H -1.522 -1.742 0.603
H -1.810 -1.338 -2.431
H -1.183 0.968 -1.422
H 0.496 -0.663 0.406
H -0.015 2.209 0.075
H 1.376 2.529 2.032

CP(C)[C@H]1C=CCC[C@H]1CF:

| conformer | shape | ΔE (kJ/mol) |
| --- | --- | --- |
| 1 | C1-P2-C4-C5 143°; C8-C9-C10-F11 -177° | 0.0 |
| 2 | C1-P2-C4-C5 66°; C8-C9-C10-F11 -68° | 4.0 |
| 3 | C1-P2-C4-C5 72°; C8-C9-C10-F11 -53° | 4.1 |
| 4 | C1-P2-C4-C5 -37°; C8-C9-C10-F11 66° | 12.8 |